## Calculated proton affinities (gas phase, 298.15 K, ±0.5 kcal/mol)

### COC=COO

ion formed: atom; proton affinity (kcal/mol)
C[OH+]C=COO: O; 191.1
COC=C[OH+]O: O; 182.1

### OCCN1C=CNC=C1

OCC[NH+]1C=CNC=C1: N; 231.7
OCCN1C=C[NH2+]C=C1: N; 223.4

### CC(=O)C1CCN(F)C1

CC(=O)C1CC[NH+](F)C1: N; 213.5

### COCC(O)CF

C[OH+]CC(O)CF: O; 196.9
COCC([OH2+])CF: O; 194.1

### CN(C)c1cnccn1

CN(C)c1cncc[nH+]1: N; 223.2
C[NH+](C)c1cnccn1: N; 216.0